Calculated bond lengths and angles (gas phase, atoms numbered as in the SMILES, hydrogens last)

**C#CC/C=C\C=N\[Si](C)(C)C**

bond: length (Å)
- C1#C2: 1.205
- C2-C3: 1.464
- C3-C4: 1.505
- C4=C5: 1.340
- C5-C6: 1.463
- C6=N7: 1.273
- N7-Si8: 1.749
- Si8-C9: 1.861
- Si8-C10: 1.870
- Si8-C11: 1.860

angle: value (degrees)
- C1-C2-C3: 178.6
- C2-C3-C4: 111.2
- C3-C4-C5: 126.9
- C4-C5-C6: 126.0
- C5-C6-N7: 121.3
- C6-N7-Si8: 123.9
- N7-Si8-C9: 106.6
- N7-Si8-C10: 112.2
- N7-Si8-C11: 106.7
- C9-Si8-C10: 110.1
- C9-Si8-C11: 111.0
- C10-Si8-C11: 110.1

**CCO[C@@H]1CC[C@@](NC(C)=O)(N(C)C)C1**

bond: length (Å)
- C1-C2: 1.509
- C2-O3: 1.414
- O3-C4: 1.424
- C4-C5: 1.546
- C5-C6: 1.533
- C6-C7: 1.533
- C7-N8: 1.482
- N8-C9: 1.363
- C9-C10: 1.513
- C9=O11: 1.219
- C7-N12: 1.450
- N12-C13: 1.454
- N12-C14: 1.458
- C7-C15: 1.534
- C15-C4: 1.526

angle: value (degrees)
- C1-C2-O3: 108.2
- C2-O3-C4: 112.7
- O3-C4-C5: 112.7
- O3-C4-C15: 107.7
- C5-C4-C15: 105.1
- C4-C5-C6: 105.8
- C5-C6-C7: 104.1
- C6-C7-N8: 110.9
- C6-C7-N12: 112.8
- C6-C7-C15: 100.7
- N8-C7-N12: 114.4
- N8-C7-C15: 105.7
- N12-C7-C15: 111.4
- C7-N8-C9: 127.0

**CS(=O)(=O)CC(=N)Oc1ccccc1**

bond: length (Å)
- C1-S2: 1.763
- S2=O3: 1.432
- S2=O4: 1.434
- S2-C5: 1.792
- C5-C6: 1.495
- C6=N7: 1.264
- C6-O8: 1.361
- O8-C9: 1.391
- C9:C10: 1.385
- C10:C11: 1.392
- C11:C12: 1.390
- C12:C13: 1.392
- C13:C14: 1.390
- C14:C9: 1.388

angle: value (degrees)
- C1-S2-O3: 108.7
- C1-S2-O4: 108.3
- C1-S2-C5: 103.5
- O3-S2-O4: 120.3
- O3-S2-C5: 107.0
- O4-S2-C5: 107.8
- S2-C5-C6: 110.2
- C5-C6-N7: 121.4
- C5-C6-O8: 110.1
- N7-C6-O8: 128.4
- C6-O8-C9: 116.4
- O8-C9-C10: 119.4
- O8-C9-C14: 118.5
- C10-C9-C14: 122.1

**NC[C@@](CNC(=O)CS(N)(=O)=O)(c1cc(F)cnn1)c1ncn[nH]1**

bond: length (Å)
- N1-C2: 1.465
- C2-C3: 1.541
- C3-C4: 1.544
- C4-N5: 1.444
- N5-C6: 1.341
- C6=O7: 1.228
- C6-C8: 1.515
- C8-S9: 1.789
- S9-N10: 1.627
- S9=O11: 1.424
- S9=O12: 1.428
- C3-C13: 1.521
- C13:C14: 1.402
- C14:C15: 1.367
- C15-F16: 1.331
- C15:C17: 1.390
- C17:N18: 1.326
- N18:N19: 1.333
- C3-C20: 1.503
- C20:N21: 1.326
- N21:C22: 1.362
- C22:N23: 1.318
- N23:N24: 1.349
- N19:C13: 1.331
- N24:C20: 1.336

angle: value (degrees)
- N1-C2-C3: 110.5
- C2-C3-C4: 110.7
- C2-C3-C13: 110.5
- C2-C3-C20: 109.6
- C4-C3-C13: 106.5
- C4-C3-C20: 108.3
- C13-C3-C20: 111.3
- C3-C4-N5: 112.4
- C4-N5-C6: 122.3
- N5-C6-O7: 123.9
- N5-C6-C8: 115.3
- O7-C6-C8: 120.8
- C6-C8-S9: 108.7
- C8-S9-N10: 105.8

**c1csc(OC[C@@H]2CC[C@@H]3CCCCC[C@@H]32)n1**

bond: length (Å)
- C1:C2: 1.356
- C2:S3: 1.725
- S3:C4: 1.735
- C4-O5: 1.330
- O5-C6: 1.441
- C6-C7: 1.505
- C7-C8: 1.527
- C8-C9: 1.536
- C9-C10: 1.551
- C10-C11: 1.524
- C11-C12: 1.529
- C12-C13: 1.526
- C13-C14: 1.524
- C14-C15: 1.530
- C15-C16: 1.531
- C4:N17: 1.294
- N17:C1: 1.382
- C16-C7: 1.540
- C16-C10: 1.546

angle: value (degrees)
- C2-C1-N17: 116.3
- C1-C2-S3: 109.9
- C2-S3-C4: 88.3
- S3-C4-O5: 117.6
- S3-C4-N17: 116.2
- O5-C4-N17: 126.1
- C4-O5-C6: 114.8
- O5-C6-C7: 107.5
- C6-C7-C8: 112.6
- C6-C7-C16: 116.9
- C8-C7-C16: 103.7
- C7-C8-C9: 103.8
- C8-C9-C10: 106.3
- C9-C10-C11: 112.1

**c1csc(OC[C@@H]2CC[C@@H]3CCCCC[C@H]32)n1**

bond: length (Å)
- C1:C2: 1.356
- C2:S3: 1.725
- S3:C4: 1.735
- C4-O5: 1.330
- O5-C6: 1.440
- C6-C7: 1.510
- C7-C8: 1.541
- C8-C9: 1.525
- C9-C10: 1.527
- C10-C11: 1.525
- C11-C12: 1.531
- C12-C13: 1.531
- C13-C14: 1.529
- C14-C15: 1.525
- C15-C16: 1.526
- C4:N17: 1.294
- N17:C1: 1.382
- C16-C7: 1.552
- C16-C10: 1.540

angle: value (degrees)
- C2-C1-N17: 116.3
- C1-C2-S3: 109.9
- C2-S3-C4: 88.3
- S3-C4-O5: 117.5
- S3-C4-N17: 116.3
- O5-C4-N17: 126.2
- C4-O5-C6: 115.1
- O5-C6-C7: 107.2
- C6-C7-C8: 110.3
- C6-C7-C16: 112.1
- C8-C7-C16: 106.2
- C7-C8-C9: 104.3
- C8-C9-C10: 103.4
- C9-C10-C11: 113.2